Calculated positions (Å), a relaxed molecule. Atoms in no particular order

atom	x (Å)	y (Å)	z (Å)
C1	-0.653	1.743	0.287
H2	-0.787	0.214	-1.240
H3	-0.373	1.835	1.340
H4	1.336	-3.913	-0.237
H5	-2.196	3.318	0.455
H6	0.031	2.392	-0.266
H7	1.427	-2.767	1.227
O8	1.969	0.568	-0.819
S9	1.138	-0.239	0.027
H10	1.006	-1.922	-1.709
C11	-0.538	0.306	-0.184
C12	1.120	-1.864	-0.635
C13	-2.047	2.278	0.118
O14	1.402	-0.317	1.435
C15	1.300	-2.910	0.163
O16	-2.960	1.645	-0.351
H17	-1.176	-0.361	0.391

Bonds of each atom but hydrogen, with their lengths:
C1: H3 1.093, H6 1.093, C11 1.517, C13 1.503
O8: S9 1.434
S9: O8 1.434, C11 1.775, C12 1.755, O14 1.435
C11: C1 1.517, H2 1.089, S9 1.775, H17 1.087
C12: S9 1.755, H10 1.082, C15 1.328
C13: C1 1.503, H5 1.103, O16 1.206
O14: S9 1.435
C15: H4 1.080, H7 1.081, C12 1.328
O16: C13 1.206

Double bonds: O8=S9, S9=O14, C12=C15, C13=O16

SMILES: C=CS(=O)(=O)CCC=O

Atoms in the order of the SMILES: C15, C12, S9, O8, O14, C11, C1, C13, O16